# Bond lengths and angles, calculated (isolated molecules, atoms numbered as in the SMILES, hydrogens last)

## COC(=O)c1c(OC)cccc1C(C)(C)CS

bond	length (Å)
C1-O2	1.432
O2-C3	1.341
C3=O4	1.204
C3-C5	1.499
C5:C6	1.403
C6-O7	1.359
O7-C8	1.414
C6:C9	1.388
C9:C10	1.389
C10:C11	1.385
C11:C12	1.400
C12-C13	1.532
C13-C14	1.537
C13-C15	1.529
C13-C16	1.540
C16-S17	1.813
C12:C5	1.402

angle	value (degrees)
C1-O2-C3	114.5
O2-C3-O4	123.5
O2-C3-C5	110.5
O4-C3-C5	126.0
C3-C5-C6	114.2
C3-C5-C12	124.8
C6-C5-C12	121.0
C5-C6-O7	115.0
C5-C6-C9	120.9
O7-C6-C9	124.1
C6-O7-C8	117.2
C6-C9-C10	118.3
C9-C10-C11	121.1
C10-C11-C12	121.6

## CC(=O)OCC(=O)c1ccco1

bond	length (Å)
C1-C2	1.496
C2=O3	1.202
C2-O4	1.355
O4-C5	1.413
C5-C6	1.520
C6=O7	1.211
C6-C8	1.463
C8:C9	1.362
C9:C10	1.424
C10:C11	1.359
C11:O12	1.353
O12:C8	1.367

angle	value (degrees)
C1-C2-O3	126.1
C1-C2-O4	110.8
O3-C2-O4	123.0
C2-O4-C5	114.2
O4-C5-C6	110.4
C5-C6-O7	122.2
C5-C6-C8	116.3
O7-C6-C8	121.4
C6-C8-C9	131.8
C6-C8-O12	117.9
C9-C8-O12	110.3
C8-C9-C10	106.1
C9-C10-C11	106.1
C10-C11-O12	110.9